Bonds broken and formed, calculated (gas phase, 298.15 K, bond dissociation enthalpies in kcal/mol, ±0.5 kcal/mol):

COC(=O)COP(=O)(O)OC + O → CO + COP(=O)(O)OCC(=O)O
Broken: C-O in COC(=O)COP(=O)(O)OC 92.7, O-H in O 118.6
Formed: C-O in CO 91.8, O-H in COP(=O)(O)OCC(=O)O 113.9
ΔH = 211.3 - 205.7 = 5.6 kcal/mol